## Computed isomers (gas phase, 298.15 K)

### C14H18F5N3 (±0.3 kcal/mol)

isomer,enthalpy above the lowest of these (kcal/mol)
C/C=C/C(F)(F)n1c(CCCC2CCC2)nnc1C(F)(F)F,0.0
C/C=C\C(F)(F)n1c(CCCC2CCC2)nnc1C(F)(F)F,2.9

### C3H3N3O2 (±0.18 kcal/mol)

isomer,enthalpy above the lowest of these (kcal/mol)
O/N=C\c1conn1,0.0
O/N=C/c1conn1,2.0

### C13H14BrNO (±0.7 kcal/mol)

isomer,enthalpy above the lowest of these (kcal/mol)
CC(=O)C[C@H](Br)CCc1ccc(C#N)cc1,0.0
Nc1ccc([C@H](Br)CCc2ccco2)cc1,8.4
CC(=O)CCC[C@H](Br)c1ccc(C#N)cc1,1.5
Brc1ccccc1/C=N/[C@H]1CCC[C@@H]2O[C@H]12,33.9
Nc1ccc(CC[C@H](Br)c2ccco2)cc1,9.8